Proton affinities (calculated, gas phase, 298.15 K, ±2 kJ/mol)

**O=P(O)(O)c1ccco1 (2-phosphonofuran)**

{"ion_formed": "OP(O)(=[OH+])c1ccco1", "atom": "O", "proton_affinity_kj_per_mol": 866}
{"ion_formed": "O=P(O)([OH2+])c1ccco1", "atom": "O", "proton_affinity_kj_per_mol": 730}

**CN(C)c1csc(O)n1**

{"ion_formed": "C[NH+](C)c1csc(O)n1", "atom": "N", "proton_affinity_kj_per_mol": 924}
{"ion_formed": "CN(C)c1csc(O)[nH+]1", "atom": "N", "proton_affinity_kj_per_mol": 914}
{"ion_formed": "CN(C)c1csc([OH2+])n1", "atom": "O", "proton_affinity_kj_per_mol": 710}

**O=[N+]([O-])c1ccc2ccc(O)nc2c1**

{"ion_formed": "O=[N+]([O-])c1ccc2ccc(O)[nH+]c2c1", "atom": "N", "proton_affinity_kj_per_mol": 894}
{"ion_formed": "O=[N+]([O-])c1ccc2ccc([OH2+])nc2c1", "atom": "O", "proton_affinity_kj_per_mol": 713}

**C=CCC(N)(C#N)C[Si](C)(C)C**

{"ion_formed": "C=CCC([NH3+])(C#N)C[Si](C)(C)C", "atom": "N", "proton_affinity_kj_per_mol": 902}
{"ion_formed": "C=CCC(N)(C#[NH+])C[Si](C)(C)C", "atom": "N", "proton_affinity_kj_per_mol": 826}

**O=C1OCC(c2ccc(C(F)(F)F)cc2)C1CO**

{"ion_formed": "OCC1C(=[OH+])OCC1c1ccc(C(F)(F)F)cc1", "atom": "O", "proton_affinity_kj_per_mol": 859}

**COc1ccc(CC(=N)OCP(C)C)cc1**

{"ion_formed": "COc1ccc(CC(=[NH2+])OCP(C)C)cc1", "atom": "N", "proton_affinity_kj_per_mol": 980}
{"ion_formed": "COc1ccc(CC(=N)OC[PH+](C)C)cc1", "atom": "P", "proton_affinity_kj_per_mol": 974}
{"ion_formed": "COc1ccc(CC(=N)[OH+]CP(C)C)cc1", "atom": "O", "proton_affinity_kj_per_mol": 827}
{"ion_formed": "C[OH+]c1ccc(CC(=N)OCP(C)C)cc1", "atom": "O", "proton_affinity_kj_per_mol": 788}